Computed proton affinity by substituent (isolated molecules, 298.15 K, ±0.02 eV)

{"substituent": "cyano", "molecule": "CSN1CCOC(C#N)C1", "product": "CSN1CC[OH+]C(C#N)C1", "proton_affinity_ev": 7.852}
{"substituent": "nitro", "molecule": "CSN1CCOC([N+](=O)[O-])C1", "product": "CSN1CC[OH+]C([N+](=O)[O-])C1", "proton_affinity_ev": 7.910}
{"substituent": "trifluoromethyl", "molecule": "CSN1CCOC(C(F)(F)F)C1", "product": "CSN1CC[OH+]C(C(F)(F)F)C1", "proton_affinity_ev": 8.004}
{"substituent": "bromo", "molecule": "CSN1CCOC(Br)C1", "product": "CSN1CC[OH+]C(Br)C1", "proton_affinity_ev": 8.205}
{"substituent": "H", "molecule": "CSN1CCOCC1", "product": "CSN1CC[OH+]CC1", "proton_affinity_ev": 8.389}
{"substituent": "formyl", "molecule": "CSN1CCOC(C=O)C1", "product": "CSN1CC[OH+]C(C=O)C1", "proton_affinity_ev": 8.431}
{"substituent": "mercapto", "molecule": "CSN1CCOC(S)C1", "product": "CSN1CC[OH+]C(S)C1", "proton_affinity_ev": 8.432}
{"substituent": "hydroxy", "molecule": "CSN1CCOC(O)C1", "product": "CSN1CC[OH+]C(O)C1", "proton_affinity_ev": 8.556}
{"substituent": "methoxy", "molecule": "COC1CN(SC)CCO1", "product": "COC1CN(SC)CC[OH+]1", "proton_affinity_ev": 8.626}
{"substituent": "cyclopropyl", "molecule": "CSN1CCOC(C2CC2)C1", "product": "CSN1CC[OH+]C(C2CC2)C1", "proton_affinity_ev": 8.669}
{"substituent": "tert-butyl", "molecule": "CSN1CCOC(C(C)(C)C)C1", "product": "CSN1CC[OH+]C(C(C)(C)C)C1", "proton_affinity_ev": 8.682}
{"substituent": "phenyl", "molecule": "CSN1CCOC(c2ccccc2)C1", "product": "CSN1CC[OH+]C(c2ccccc2)C1", "proton_affinity_ev": 8.695}